Calculated conformers of C=C(/C=C/N(C)C)S(C)(=O)=O (gas phase, atoms numbered as in the SMILES, hydrogens last, from a machine-learned potential, ±0.1 kcal/mol)

conformer,shape,energy above the lowest (kcal/mol)
1,C1-C2-C3-C4 -169°; C3-C4-N5-C6 -153°; C1-C2-S8-C9 -110°,0.00
2,C1-C2-C3-C4 -165°; C3-C4-N5-C6 156°; C1-C2-S8-C9 -109°,0.41
3,C1-C2-C3-C4 40°; C3-C4-N5-C6 154°; C1-C2-S8-C9 -111°,1.09